# Heats of reaction, calculated (isolated molecules, 298.15 K, from a machine-learned potential, ±3 kJ/mol)

reaction	type	ΔH (kJ/mol)	Gibbs energy of reaction (kJ/mol)
O=C(CCO)OC(=O)Cc1ccco1 ⇌ O=CCC(=O)OC(=O)Cc1ccco1 + [H][H]	loss of hydrogen from the alcohol	80	44
O=C(CCO)OC(=O)Cc1ccco1 + ClCl ⇌ O=C(CCO)OC(=O)Cc1ccc(Cl)o1 + Cl	chlorination of the aromatic ring	-114	-110
O=C(CCO)OC(=O)Cc1ccco1 + ClCl ⇌ O=C(CCO)OC(=O)Cc1cc(Cl)co1 + Cl	chlorination of the aromatic ring	-107	-104
O=C(CCO)OC(=O)Cc1ccco1 + O[N+](=O)[O-] ⇌ O=C(CCO)OC(=O)Cc1cc([N+](=O)[O-])co1 + O	nitration of the aromatic ring with nitric acid	-112	-105
O=C(CCO)OC(=O)Cc1ccco1 ⇌ C=CC(=O)OC(=O)Cc1ccco1 + O	loss of water	38	-9
O=C(CCO)OC(=O)Cc1ccco1 + O[N+](=O)[O-] ⇌ O=C(CCO)OC(=O)Cc1ccc([N+](=O)[O-])o1 + O	nitration of the aromatic ring with nitric acid	-108	-99
O=C(CCO)OC(=O)Cc1ccco1 + C ⇌ CCc1ccco1 + O=COC(=O)CCO	exchange of groups with methane	31	17
O=C(CCO)OC(=O)Cc1ccco1 + C ⇌ CC(=O)OC(=O)Cc1ccco1 + CCO	exchange of groups with methane	10	-2
CC(=O)Nc1nc2ccc(C#N)cc2[nH]1 + C ⇌ C#N + CC(=O)Nc1nc2ccc(C)cc2[nH]1	exchange of groups with methane	44	39
CC(=O)Nc1nc2ccc(C#N)cc2[nH]1 + O[N+](=O)[O-] ⇌ CC(=O)Nc1nc2c([N+](=O)[O-])cc(C#N)cc2[nH]1 + O	nitration of the aromatic ring with nitric acid	-102	-96
CC(=O)Nc1nc2ccc(C#N)cc2[nH]1 + O ⇌ CC(=O)Nc1nc2ccc(C(N)=O)cc2[nH]1	addition of water to the C≡N bond	-73	-25
CC(=O)Nc1nc2ccc(C#N)cc2[nH]1 + ClCl ⇌ CC(=O)Nc1nc2cc(Cl)c(C#N)cc2[nH]1 + Cl	chlorination of the aromatic ring	-112	-110
CC(=O)Nc1nc2ccc(C#N)cc2[nH]1 + O[N+](=O)[O-] ⇌ CC(=O)Nc1nc2ccc(C#N)c([N+](=O)[O-])c2[nH]1 + O	nitration of the aromatic ring with nitric acid	-105	-98
CC(=O)Nc1nc2ccc(C#N)cc2[nH]1 + O ⇌ CC(=O)O + N#Cc1ccc2nc(N)[nH]c2c1	hydrolysis of the C(=O)-N bond	21	14
CC(=O)Nc1nc2ccc(C#N)cc2[nH]1 + ClCl ⇌ N#Cc1ccc2nc(NC(=O)CCl)[nH]c2c1 + Cl	chlorination of a saturated carbon	-106	-101
CC(=O)Nc1nc2ccc(C#N)cc2[nH]1 + ClCl ⇌ CC(=O)Nc1nc2ccc(C#N)c(Cl)c2[nH]1 + Cl	chlorination of the aromatic ring	-115	-113
OCCSCC1CC1 ⇌ O=CCSCC1CC1 + [H][H]	loss of hydrogen from the alcohol	73	36
OCCSCC1CC1 + [H][H] ⇌ CCCCSCCO	opening of the three-membered ring with hydrogen	-148	-117
OCCSCC1CC1 + ClCl ⇌ OCC(Cl)SCC1CC1 + Cl	chlorination of a saturated carbon	-120	-118
OCCSCC1CC1 + OO ⇌ O=S(CCO)CC1CC1 + O	oxidation of the sulfur atom with hydrogen peroxide	-222	-216
OCCSCC1CC1 + C ⇌ CCO + CSCC1CC1	exchange of groups with methane	21	10
OCCSCC1CC1 + [H][H] ⇌ CC(C)CSCCO	opening of the three-membered ring with hydrogen	-156	-123
OCCSCC1CC1 + ClCl ⇌ OCCSCC1(Cl)CC1 + Cl	chlorination of a saturated carbon	-119	-116
OCCSCC1CC1 + C ⇌ CCSCC1CC1 + CO	exchange of groups with methane	31	22
CCCCC(C=O)CNC(C)=O + [H][H] ⇌ CCCCC(CO)CNC(C)=O	hydrogenation of the C=O bond	-66	-26
CCCCC(C=O)CNC(C)=O + CO ⇌ CCCCC(CNC(C)=O)C(O)OC	addition of methanol to the carbonyl group	-46	11
CCCCC(C=O)CNC(C)=O + ClCl ⇌ CCCCC(Cl)(C=O)CNC(C)=O + Cl	chlorination of a saturated carbon	-119	-118
CCCCC(C=O)CNC(C)=O + C#N ⇌ CCCCC(CNC(C)=O)C(O)C#N	addition of hydrogen cyanide to the carbonyl group	-63	-13
CCCCC(C=O)CNC(C)=O + O ⇌ CC(=O)O + CCCCC(C=O)CN	hydrolysis of the C(=O)-N bond	34	27
CCCCC(C=O)CNC(C)=O + C ⇌ CC(=O)NCC(C)C=O + CCCC	exchange of groups with methane	12	2
CCCCC(C=O)CNC(C)=O + C ⇌ C=O + CCCCC(C)CNC(C)=O	exchange of groups with methane	54	45
CCCCC(C=O)CNC(C)=O + OO ⇌ CCCCC(CNC(C)=O)C(=O)O + O	oxidation of the C(=O)-H group with hydrogen peroxide	-369	-362